**Bond lengths and angles (calculated, isolated molecules, atoms numbered as in the SMILES, hydrogens last)**

**CP(C)C(=N)CC(C)(C)C**

bond	length (Å)
C1-P2	1.844
P2-C3	1.826
P2-C4	1.841
C4=N5	1.279
C4-C6	1.513
C6-C7	1.545
C7-C8	1.528
C7-C9	1.526
C7-C10	1.527

angle	value (degrees)
C1-P2-C3	99.6
C1-P2-C4	97.9
C3-P2-C4	100.3
P2-C4-N5	119.1
P2-C4-C6	116.6
N5-C4-C6	124.3
C4-C6-C7	115.3
C6-C7-C8	107.2
C6-C7-C9	111.0
C6-C7-C10	111.0
C8-C7-C9	109.2
C8-C7-C10	109.0
C9-C7-C10	109.3

**OB(O)c1nncc2nccnc12**

bond	length (Å)
O1-B2	1.352
B2-O3	1.355
B2-C4	1.594
C4:N5	1.321
N5:N6	1.366
N6:C7	1.307
C7:C8	1.416
C8:N9	1.359
N9:C10	1.311
C10:C11	1.419
C11:N12	1.311
N12:C13	1.364
C13:C4	1.431
C13:C8	1.396

angle	value (degrees)
O1-B2-O3	120.6
O1-B2-C4	118.0
O3-B2-C4	121.4
B2-C4-N5	116.7
B2-C4-C13	122.4
N5-C4-C13	121.0
C4-N5-N6	121.2
N5-N6-C7	119.8
N6-C7-C8	123.4
C7-C8-N9	120.6
C7-C8-C13	116.6
N9-C8-C13	122.8
C8-N9-C10	115.1
N9-C10-C11	122.7

**C=C[C@@H]1C[C@@]2(OC)CS[C@@H](NC(C)=O)[C@@H]2CCS1**

bond	length (Å)
C1=C2	1.332
C2-C3	1.496
C3-C4	1.527
C4-C5	1.542
C5-O6	1.422
O6-C7	1.413
C5-C8	1.533
C8-S9	1.811
S9-C10	1.831
C10-N11	1.439
N11-C12	1.364
C12-C13	1.508
C12=O14	1.217
C10-C15	1.531
C15-C16	1.522
C16-C17	1.522
C17-S18	1.810
S18-C3	1.841
C15-C5	1.529

angle	value (degrees)
C1-C2-C3	123.6
C2-C3-C4	111.2
C2-C3-S18	106.6
C4-C3-S18	113.6
C3-C4-C5	115.2
C4-C5-O6	110.8
C4-C5-C8	109.2
C4-C5-C15	115.8
O6-C5-C8	112.5
O6-C5-C15	104.5
C8-C5-C15	104.0
C5-O6-C7	116.5
C5-C8-S9	107.2
C8-S9-C10	93.3

**C=C[C@@H]1C[C@@]2(OC)CS[C@@H](NC(C)=O)[C@H]2CCS1**

bond	length (Å)
C1=C2	1.332
C2-C3	1.497
C3-C4	1.525
C4-C5	1.536
C5-O6	1.433
O6-C7	1.411
C5-C8	1.529
C8-S9	1.814
S9-C10	1.831
C10-N11	1.445
N11-C12	1.359
C12-C13	1.509
C12=O14	1.219
C10-C15	1.545
C15-C16	1.525
C16-C17	1.523
C17-S18	1.807
S18-C3	1.831
C15-C5	1.534

angle	value (degrees)
C1-C2-C3	123.8
C2-C3-C4	110.1
C2-C3-S18	108.7
C4-C3-S18	115.0
C3-C4-C5	119.4
C4-C5-O6	106.6
C4-C5-C8	114.5
C4-C5-C15	116.0
O6-C5-C8	112.0
O6-C5-C15	102.1
C8-C5-C15	105.0
C5-O6-C7	117.0
C5-C8-S9	105.4
C8-S9-C10	93.8